A distorted molecule: computed positions (Å), displacements from the relaxed shape (Å), forces (eV/Å, ±0.009) and work on the way back, half of force times distance (eV); atoms in the order of the SMILES, hydrogens last

# c1coc(CO[SiH2]c2cccs2)c1

C1: at (3.446, -0.569, -0.490); moved by (0.170, -0.085, -0.049); force (-2.502, -0.805, 14.168); work (0.526)
C2: at (3.095, -0.230, -1.539); moved by (-0.177, -0.090, 0.212); force (9.672, -0.428, -21.028); work (3.066)
O3: at (2.325, 0.637, -1.992); moved by (0.077, -0.071, 0.033); force (-3.662, 2.207, 0.681); work (0.208)
C4: at (1.728, 0.771, -0.769); moved by (0.153, -0.133, 0.086); force (-11.796, 12.423, -9.261); work (2.127)
C5: at (0.393, 1.829, -0.903); moved by (0.031, 0.075, 0.009); force (-1.246, -10.736, 4.211); work (0.403)
O6: at (-0.696, 1.167, -1.722); moved by (-0.004, 0.010, -0.062); force (1.922, -0.526, 1.152); work (0.042)
Si7: at (-1.081, -0.508, -1.513); moved by (0.136, -0.136, -0.125); force (-7.232, 9.668, 4.153); work (1.409)
C8: at (-1.729, -0.423, 0.446); moved by (-0.020, 0.185, 0.064); force (5.713, -4.537, -4.215); work (0.612)
C9: at (-2.707, -0.078, 1.185); moved by (0.033, -0.077, 0.118); force (-7.469, 4.879, -1.368); work (0.392)
C10: at (-2.892, -0.474, 2.507); moved by (-0.054, -0.076, 0.084); force (3.347, -1.027, 0.232); work (0.042)
C11: at (-1.785, -1.306, 2.835); moved by (0.090, 0.004, 0.073); force (-2.223, 1.164, -2.788); work (0.199)
S12: at (-0.877, -1.669, 1.359); moved by (-0.012, 0.003, -0.078); force (0.153, 0.593, 1.881); work (0.073)
C13: at (2.194, 0.177, 0.134); moved by (0.032, -0.021, -0.012); force (4.353, -7.402, 13.170); work (-0.068)
H14: at (3.886, -1.262, 0.060); moved by (-0.090, -0.124, 0.015); force (2.580, -2.655, 1.515); work (-0.060)
H15: at (4.092, -0.218, -2.508); moved by (0.189, 0.179, 0.074); force (-2.673, -1.068, 2.063); work (0.272)
H16: at (0.611, 2.659, -1.261); moved by (0.030, -0.046, 0.133); force (2.162, 7.119, -4.046); work (0.400)
H17: at (0.091, 2.031, 0.154); moved by (0.057, 0.084, 0.043); force (-0.290, -0.589, -0.780); work (0.050)
H18: at (-0.232, -1.344, -1.772); moved by (-0.045, 0.040, -0.076); force (5.939, -5.761, -1.444); work (0.194)
H19: at (-2.303, -0.526, -2.303); moved by (0.080, -0.009, -0.032); force (-0.085, -0.467, -0.353); work (-0.004)
H20: at (-3.536, 0.533, 0.568); moved by (-0.125, -0.175, -0.034); force (1.622, -0.886, 1.914); work (0.056)
H21: at (-3.555, 0.049, 3.151); moved by (0.028, 0.081, 0.038); force (-0.523, -0.269, 0.597); work (0.007)
H22: at (-1.766, -1.835, 3.717); moved by (-0.048, -0.051, 0.001); force (0.758, -1.153, 1.704); work (-0.012)
H23: at (1.678, 0.082, 1.184); moved by (-0.151, -0.077, 0.016); force (1.480, 0.254, -2.160); work (0.139)

Sum of the work: 10.071 eV. Energy above the relaxed shape: 10.377 eV